Calculated molecules in contact (gas phase, best geometry found, against the relaxed molecules far apart, from a machine-learned potential, ±0.4 kJ/mol)

pair: interaction energy (kJ/mol) | closest contact
C[SiH2]NC(C)=O with Br (hydrogen bromide): -32 | O···H 1.74 Å
C[C@@H](Br)[S@@](C)=O with CO (methanol): -39 | O···H 1.84 Å
C[C@@H](Br)CN with C=O (formaldehyde): -19 | H···O 2.43 Å
C=C(C)C=O with CN(C)C (trimethylamine): -16 | H···N 2.46 Å
C#C (acetylene) with [SiH4]: -5 | H···H 3.20 Å
N#CC/C=C/N with c1cnc[nH]1: -43 | H···N 2.31 Å
CCO (ethanol) with [H][H] (hydrogen): -3 | O···H 2.53 Å
FC(F)CBr with Oc1ccccc1 (phenol): -26 | H···O 2.52 Å